Geometry, computed (isolated molecules, Å, at the energy minimum):

25
C11H7N5OS
H -0.1260 0.0291 -0.8620
N -1.8601 1.6463 -1.3214
C -2.7739 2.4817 -1.7081
H -3.0317 2.6274 -2.7461
H 1.7257 -2.0054 -3.5514
C -1.8444 2.0292 2.7304
H 2.8463 -2.5989 1.1026
C -0.8809 0.9194 0.8271
C 1.9822 -2.1435 -2.5101
C -2.6224 2.5734 0.7088
C -0.9329 1.1049 2.2027
N 1.3029 -1.4125 -1.6280
H -0.2837 0.5481 2.8558
H 4.0288 -3.8991 -0.7269
C 0.8859 -0.7831 0.6882
C 3.2483 -3.1845 -0.9520
C -1.7633 1.6883 0.0529
N -0.0428 0.0496 0.1481
O 1.1331 -0.9018 1.8729
H -1.8806 2.1695 3.8026
S -3.5950 3.3855 -0.4792
N 2.9435 -3.0256 -2.2420
C 1.6264 -1.5900 -0.3455
C 2.6091 -2.4794 0.0572
N -2.6947 2.7715 2.0234
SMILES: O=C(Nc1ccnc2scnc12)c1ccncn1